Relaxed molecules: calculated positions (pm); atoms in no particular order

{"atoms": ["H", "H", "H", "H", "H", "O", "C", "C", "C", "H", "H", "C", "H", "C", "H", "H", "H", "C", "C", "H", "C"],
 "positions": [[-11.4, 161.8, 287.6], [-139.8, -92.6, -32.7], [256.1, -293.5, -159.8], [151.7, -69.5, -122.2], [156.4, -447.0, -133.3], [77.9, 153.5, -99.1], [-48.3, 105.0, -55.0], [-190.5, 225.3, 107.1], [162.0, -339.2, -132.2], [-127.4, 140.7, -122.0], [-215.8, 260.4, 206.3], [59.3, -118.8, -94.9], [24.9, 10.2, 203.5], [-46.5, -44.7, -60.4], [74.7, 249.2, -94.6], [-36.8, -312.1, -70.7], [-258.9, 249.2, 26.8], [-79.9, 154.1, 84.7], [18.1, 118.4, 192.3], [117.9, 153.8, 166.7], [56.6, -264.1, -98.0]]}

Bonds of each atom but hydrogen, with their lengths:
O6: C7 142.2, H15 95.9
C7: O6 142.2, H10 109.6, C14 149.8, C18 151.4
C8: H11 108.2, H17 108.2, C18 133.4
C9: H3 108.2, H5 108.0, C21 133.9
C12: H4 108.2, C14 133.7, C21 145.4
C14: H2 108.5, C7 149.8, C12 133.7
C18: C7 151.4, C8 133.4, C19 149.9
C19: H1 108.8, H13 109.0, C18 149.9, H20 108.9
C21: C9 133.9, C12 145.4, H16 108.5

Double bonds: C8=C18, C9=C21, C12=C14

SMILES: C=C/C=C/[C@H](O)C(=C)C

Atoms in the order of the SMILES: C9, C21, C12, C14, C7, O6, C18, C8, C19

---

{"atoms": ["O", "H", "H", "C", "O", "C", "H", "C", "C", "H", "C", "H", "C", "H", "H", "H", "C", "H", "H", "C", "H", "H", "H", "C", "H", "C", "C", "H", "H"],
 "positions": [[-320.6, 156.0, -148.7], [126.5, -245.1, 22.6], [228.1, -61.8, -104.8], [275.2, -26.2, 99.3], [-360.5, 152.3, 71.5], [-29.2, -161.4, -101.2], [-56.8, 177.5, -162.3], [-198.9, 0.4, -9.1], [172.1, -37.6, -13.7], [-165.8, -40.6, -214.4], [72.8, -150.5, 11.7], [-258.5, -87.9, 15.6], [-3.9, 83.0, -149.0], [51.1, 125.1, 56.2], [48.1, 62.8, -243.0], [-100.0, -241.8, -80.5], [163.1, 31.4, 334.7], [22.2, -132.5, 106.9], [171.4, 172.7, -61.3], [-104.3, -30.2, -124.8], [118.7, 54.2, 428.3], [-423.1, 219.8, 42.6], [348.0, 51.3, 74.6], [215.1, 5.4, 229.0], [23.0, -188.3, -193.5], [99.2, 94.5, -37.0], [-296.9, 110.2, -40.0], [-146.2, 27.2, 82.5], [330.3, -120.0, 108.1]]}

Bonds of each atom but hydrogen, with their lengths:
O1: C27 120.3
C4: C9 153.4, H23 109.2, C24 146.4, H29 109.1
O5: H22 96.5, C27 135.1
C6: C11 152.5, H16 109.1, C20 153.0, H25 109.4
C8: H12 109.4, C20 152.6, C27 150.4, H28 109.0
C9: H3 109.6, C4 153.4, C11 152.5, C26 152.7
C11: H2 109.3, C6 152.5, C9 152.5, H18 109.3
C13: H7 109.1, H15 109.3, C20 153.2, C26 152.7
C17: H21 106.1, C24 120.6
C20: C6 153.0, C8 152.6, H10 109.2, C13 153.2
C24: C4 146.4, C17 120.6
C26: C9 152.7, C13 152.7, H14 109.3, H19 109.2
C27: O1 120.3, O5 135.1, C8 150.4

Double bond: O1=C27
Triple bond: C17#C24

SMILES: C#CC[C@@H]1CC[C@H](CC(=O)O)CC1

Atoms in the order of the SMILES: C17, C24, C4, C9, C26, C13, C20, C8, C27, O1, O5, C6, C11

---

{"atoms": ["C", "H", "C", "C", "C", "H", "H", "H", "H", "C", "H", "H", "C", "C", "C", "C", "C", "C", "Br", "H", "C", "C", "H", "H", "H", "C", "H", "C", "H"],
 "positions": [[438.6, -206.1, -122.4], [-415.9, 125.2, 189.8], [306.9, -152.7, -73.9], [-145.9, -77.5, 162.2], [-307.5, 334.0, -120.0], [434.6, -314.6, -133.6], [243.4, -80.9, -265.7], [-106.4, -170.0, 201.9], [338.4, -210.8, 130.2], [94.2, -44.5, -116.6], [25.5, 0.9, -187.0], [465.1, -163.7, -219.1], [-252.1, 157.4, 54.6], [147.1, -118.3, 105.0], [-312.4, 280.4, 2.1], [269.8, -164.8, 60.0], [-74.0, -7.9, 64.7], [-128.1, 109.5, 12.0], [-219.4, 262.4, -270.4], [-374.4, 335.4, 72.1], [-320.8, 87.7, 154.5], [57.0, -57.3, 17.3], [518.6, -183.3, -52.0], [-323.0, -83.8, 282.8], [-359.3, 425.4, -144.0], [217.2, -91.5, -161.2], [121.9, -126.9, 209.8], [-268.2, -29.4, 207.2], [-71.1, 165.7, -60.4]]}

Bonds of each atom but hydrogen, with their lengths:
C1: C3 150.2, H6 109.1, H12 108.9, H23 109.0
C3: C1 150.2, C16 139.5, C26 139.3
C4: H8 108.1, C17 139.7, C28 138.9
C5: C15 133.4, Br19 188.4, H25 107.8
C10: H11 108.3, C22 139.6, C26 139.0
C13: C15 146.7, C18 139.6, C21 139.8
C14: C16 138.7, C22 139.8, H27 108.1
C15: C5 133.4, C13 146.7, H20 108.5
C16: C3 139.5, H9 108.4, C14 138.7
C17: C4 139.7, C18 139.6, C22 147.8
C18: C13 139.6, C17 139.6, H29 107.9
Br19: C5 188.4
C21: H2 108.1, C13 139.8, C28 138.8
C22: C10 139.6, C14 139.8, C17 147.8
C26: C3 139.3, H7 108.3, C10 139.0
C28: C4 138.9, C21 138.8, H24 108.1

Double bond: C5=C15
Aromatic bonds: C3:C16, C3:C26, C4:C17, C4:C28, C10:C22, C10:C26, C13:C18, C13:C21, C14:C16, C14:C22, C17:C18, C21:C28

SMILES: Cc1ccc(-c2cccc(/C=C\Br)c2)cc1

Atoms in the order of the SMILES: C1, C3, C16, C14, C22, C17, C4, C28, C21, C13, C15, C5, Br19, C18, C10, C26

---

{"atoms": ["C", "H", "C", "H", "H", "C", "H", "H", "H", "H", "C", "H", "H", "C", "C", "C", "O", "H", "C", "H", "H", "O", "H", "C", "C", "C", "H", "C", "C", "H", "C", "H", "H", "H"],
 "positions": [[146.4, -168.9, -119.1], [-140.6, 201.1, 75.7], [170.7, 82.0, -139.5], [231.4, -11.5, 103.7], [36.5, 83.5, -308.8], [-322.0, 87.0, 66.7], [-379.0, 167.6, 22.6], [278.5, 69.7, -123.1], [177.8, -19.6, -332.8], [55.7, 131.5, 183.6], [34.9, 24.6, 182.6], [-355.6, -231.7, 174.9], [59.2, -14.4, 281.5], [129.7, 218.9, -86.6], [129.0, -45.0, 83.2], [-174.1, -118.1, 182.0], [135.7, -261.6, -10.0], [-117.4, -197.8, 228.2], [143.6, 74.4, -289.5], [179.6, 297.8, -142.8], [22.1, 233.1, -97.5], [126.5, -252.1, 212.6], [250.9, -166.0, -150.8], [-187.4, 105.7, 96.6], [-382.9, -34.8, 94.0], [-111.5, 3.5, 153.8], [194.1, 155.4, -342.0], [-308.6, -137.1, 152.1], [100.6, -32.5, -66.7], [155.3, 231.6, 18.5], [130.0, -195.4, 107.2], [85.5, -207.4, -200.4], [-7.4, -23.6, -81.4], [-487.4, -49.7, 71.1]]}

Bonds of each atom but hydrogen, with their lengths:
C1: O17 143.6, H23 109.2, C29 153.1, H32 108.6
C3: H8 109.7, C14 152.4, C19 152.6, C29 152.7
C6: H7 108.1, C24 139.1, C25 138.9
C11: H10 108.9, H13 109.1, C15 153.6, C26 150.7
C14: C3 152.4, H20 109.0, H21 109.1, H30 108.9
C15: H4 109.7, C11 153.6, C29 153.1, C31 152.3
C16: H18 108.2, C26 139.6, C28 139.1
O17: C1 143.6, C31 134.7
C19: C3 152.6, H5 109.2, H9 109.0, H27 108.9
O22: C31 119.7
C24: H2 108.3, C6 139.1, C26 139.6
C25: C6 138.9, C28 139.1, H34 108.0
C26: C11 150.7, C16 139.6, C24 139.6
C28: H12 108.1, C16 139.1, C25 139.1
C29: C1 153.1, C3 152.7, C15 153.1, H33 109.4
C31: C15 152.3, O17 134.7, O22 119.7

Double bond: O22=C31
Aromatic bonds: C6:C24, C6:C25, C16:C26, C16:C28, C24:C26, C25:C28

SMILES: CC(C)[C@H]1COC(=O)[C@@H]1Cc1ccccc1

Atoms in the order of the SMILES: C14, C3, C19, C29, C1, O17, C31, O22, C15, C11, C26, C16, C28, C25, C6, C24